**Calculated electron affinities of radicals (isolated molecules, 298.15 K, ±0.6 kcal/mol)**

| radical | anion | electron affinity (kcal/mol) |
| --- | --- | --- |
| OCC(C[N]c1nc2c([nH]1)COCC2)n1ccnn1 | OCC(C[N-]c1nc2c([nH]1)COCC2)n1ccnn1 | 55.5 |
| OCC(CNC1=NC2=C(COCC2)[N]1)n1ccnn1 | OCC(CNc1nc2c([n-]1)COCC2)n1ccnn1 | 60.7 |
| [O]CC(F)(C=NO)c1nnsc1Cl | [O-]CC(F)(C=NO)c1nnsc1Cl | 61.9 |
| [O]N=CC(F)(CO)c1nnsc1Cl | [O-]N=CC(F)(CO)c1nnsc1Cl | 56.8 |
| [O]CC(F)c1ncsn1 | [O-]CC(F)c1ncsn1 | 53.5 |
| [O]CC(NO)c1ccc2nncnc2c1 | [O-]CC(NO)c1ccc2nncnc2c1 | 66.8 |
| OCC([N]O)c1ccc2nncnc2c1 | OCC([N-]O)c1ccc2nncnc2c1 | 39.5 |
| [O]NC(CO)c1ccc2nncnc2c1 | [O-]NC(CO)c1ccc2nncnc2c1 | 39.8 |
| [O]CC(O)c1ccc(C(F)(F)F)nc1 | [O-]CC(O)c1ccc(C(F)(F)F)nc1 | 70.9 |
| [O]C(CO)c1ccc(C(F)(F)F)nc1 | [O-]C(CO)c1ccc(C(F)(F)F)nc1 | 75.1 |
| [O]B(O)C1(CO)CCC(COC2Cc3ccccc3N2)C1 | [O-]B(O)C1(CO)CCC(COC2Cc3ccccc3N2)C1 | 84.1 |
| OCC1(B(O)O)CCC(COC2Cc3ccccc3[N]2)C1 | OCC1(B(O)O)CCC(COC2Cc3ccccc3[N-]2)C1 | 47.5 |